# Calculated conformers (gas phase, atoms numbered as in the SMILES, hydrogens last, machine-learned potential, ±0.1 kcal/mol)

## CC(=O)N[C@@]12N[C@@H](C)SC[C@H]1O[C@@H](S(N)(=O)=O)O2

conformer  shape                                                                                                                                                                                                                       ΔE (kcal/mol)
1          C1-C2-N4-C5 175°; C2-N4-C5-N6 26°; O12-C13-S14-N15 168°; C13-S14-N15-H32 -59°; hydrogen bond N4-H···O17 2.05 Å; hydrogen bond N6-H···O3 1.87 Å                                                                              0.00
2          C1-C2-N4-C5 175°; C2-N4-C5-N6 25°; O12-C13-S14-N15 175°; C13-S14-N15-H32 -98°; hydrogen bond N4-H···O16 2.05 Å; hydrogen bond N6-H···O3 1.87 Å                                                                              0.48
3          C1-C2-N4-C5 168°; C2-N4-C5-N6 28°; O12-C13-S14-N15 176°; C13-S14-N15-H32 129°; hydrogen bond N4-H···O17 2.07 Å; hydrogen bond N6-H···O3 1.87 Å                                                                              0.75
4          C1-C2-N4-C5 168°; C2-N4-C5-N6 25°; O12-C13-S14-N15 -62°; C13-S14-N15-H32 -124°; hydrogen bond N4-H···O16 2.01 Å; hydrogen bond N6-H···O3 1.86 Å                                                                             1.03
5          C1-C2-N4-C5 166°; C2-N4-C5-N6 56°; O12-C13-S14-N15 167°; C13-S14-N15-H32 74°; N4 on C5 axial; O18 on C5 equatorial; C8 on C7 axial; O12 on C11 equatorial; hydrogen bond N4-H···O17 2.29 Å; hydrogen bond N6-H···O3 2.13 Å  2.46

## CC(=O)N[C@@]12N[C@H](C)SC[C@@H]1O[C@H](S(N)(=O)=O)O2

conformer  shape                                                                                                                                                                                                                       ΔE (kcal/mol)
1          C1-C2-N4-C5 -167°; C2-N4-C5-N6 175°; O12-C13-S14-N15 50°; C13-S14-N15-H32 75°; hydrogen bond N6-H···O17 2.19 Å                                                                                                              0.00
2          C1-C2-N4-C5 -168°; C2-N4-C5-N6 176°; O12-C13-S14-N15 178°; C13-S14-N15-H32 102°; hydrogen bond N6-H···O17 2.14 Å                                                                                                            0.44
3          C1-C2-N4-C5 -179°; C2-N4-C5-N6 -135°; O12-C13-S14-N15 -57°; C13-S14-N15-H32 99°                                                                                                                                             2.38
4          C1-C2-N4-C5 168°; C2-N4-C5-N6 39°; O12-C13-S14-N15 -42°; C13-S14-N15-H32 69°; N4 on C5 axial; O18 on C5 equatorial; C8 on C7 equatorial; O12 on C11 axial; hydrogen bond N6-H···O3 2.01 Å; hydrogen bond N15-H···N6 2.14 Å  2.44
5          C1-C2-N4-C5 -13°; C2-N4-C5-N6 59°; O12-C13-S14-N15 53°; C13-S14-N15-H32 -99°; hydrogen bond N6-H···O17 2.01 Å                                                                                                               3.06

## c1cnc2cc(Cc3nc[nH]n3)nnc2c1

conformer  shape                              ΔE (kcal/mol)
1          C5-C6-C7-C8 14°; C6-C7-C8-N9 71°   0.00
2          C5-C6-C7-C8 -60°; C6-C7-C8-N9 66°  0.10

## CC[SiH2]COC

conformer  shape                                                       ΔE (kcal/mol)
1          C1-C2-Si3-C4 -56°; C2-Si3-C4-O5 -54°; Si3-C4-O5-C6 -178°    0.00
2          C1-C2-Si3-C4 -178°; C2-Si3-C4-O5 -57°; Si3-C4-O5-C6 -179°   0.32
3          C1-C2-Si3-C4 -180°; C2-Si3-C4-O5 -180°; Si3-C4-O5-C6 -180°  1.00
4          C1-C2-Si3-C4 -62°; C2-Si3-C4-O5 -178°; Si3-C4-O5-C6 180°    1.00
5          C1-C2-Si3-C4 58°; C2-Si3-C4-O5 54°; Si3-C4-O5-C6 82°        1.79